Computed conformers (gas phase, atoms numbered as in the SMILES, hydrogens last, ±0.1 kcal/mol):

CC(=O)CC(=O)Nc1cccc(N(C)C)c1:

conformer	shape	energy above the lowest (kcal/mol)
1	C1-C2-C4-C5 -144°; C2-C4-C5-O6 151°; C4-C5-N7-C8 -178°; C5-N7-C8-C9 -178°; C11-C12-N13-C14 18°; hydrogen bond N7-H···O3 1.92 Å	0.00
2	C1-C2-C4-C5 148°; C2-C4-C5-O6 -153°; C4-C5-N7-C8 179°; C5-N7-C8-C9 176°; C11-C12-N13-C14 18°; hydrogen bond N7-H···O3 1.91 Å	0.00
3	C1-C2-C4-C5 -153°; C2-C4-C5-O6 156°; C4-C5-N7-C8 -178°; C5-N7-C8-C9 -177°; C11-C12-N13-C14 17°; hydrogen bond N7-H···O3 1.90 Å	0.01
4	C1-C2-C4-C5 -135°; C2-C4-C5-O6 145°; C4-C5-N7-C8 -180°; C5-N7-C8-C9 -175°; C11-C12-N13-C14 18°; hydrogen bond N7-H···O3 1.95 Å	0.02
5	C1-C2-C4-C5 141°; C2-C4-C5-O6 -149°; C4-C5-N7-C8 179°; C5-N7-C8-C9 -6°; C11-C12-N13-C14 20°; hydrogen bond N7-H···O3 1.92 Å	0.76

CC(=O)CC(=O)Nc1cccc(S)c1:

conformer	shape	energy above the lowest (kcal/mol)
1	C1-C2-C4-C5 149°; C2-C4-C5-O6 -153°; C4-C5-N7-C8 178°; C5-N7-C8-C9 176°; C11-C12-S13-H24 180°; hydrogen bond N7-H···O3 1.90 Å	0.00
2	C1-C2-C4-C5 149°; C2-C4-C5-O6 -153°; C4-C5-N7-C8 179°; C5-N7-C8-C9 174°; C11-C12-S13-H24 -1°; hydrogen bond N7-H···O3 1.89 Å	0.39
3	C1-C2-C4-C5 -156°; C2-C4-C5-O6 160°; C4-C5-N7-C8 -179°; C5-N7-C8-C9 -176°; C11-C12-S13-H24 1°; hydrogen bond N7-H···O3 1.88 Å	0.41
4	C1-C2-C4-C5 -147°; C2-C4-C5-O6 152°; C4-C5-N7-C8 -179°; C5-N7-C8-C9 4°; C11-C12-S13-H24 7°; hydrogen bond N7-H···O3 1.90 Å	0.51
5	C1-C2-C4-C5 155°; C2-C4-C5-O6 -159°; C4-C5-N7-C8 180°; C5-N7-C8-C9 -7°; C11-C12-S13-H24 -3°; hydrogen bond N7-H···O3 1.88 Å	0.53

CC(=O)NCC(=O)Nc1cccc(Br)c1:

conformer	shape	energy above the lowest (kcal/mol)
1	C1-C2-N4-C5 -178°; C2-N4-C5-C6 -83°; N4-C5-C6-O7 -113°; C5-C6-N8-C9 -176°; C6-N8-C9-C10 -3°; hydrogen bond N8-H···O3 1.94 Å	0.00
2	C1-C2-N4-C5 -179°; C2-N4-C5-C6 -82°; N4-C5-C6-O7 -112°; C5-C6-N8-C9 -176°; C6-N8-C9-C10 177°; hydrogen bond N8-H···O3 1.93 Å	0.03
3	C1-C2-N4-C5 -179°; C2-N4-C5-C6 -82°; N4-C5-C6-O7 -113°; C5-C6-N8-C9 -176°; C6-N8-C9-C10 -3°; hydrogen bond N8-H···O3 1.93 Å	0.04
4	C1-C2-N4-C5 -180°; C2-N4-C5-C6 -179°; N4-C5-C6-O7 1°; C5-C6-N8-C9 -180°; C6-N8-C9-C10 0°	2.63
5	C1-C2-N4-C5 -179°; C2-N4-C5-C6 178°; N4-C5-C6-O7 0°; C5-C6-N8-C9 -180°; C6-N8-C9-C10 180°	2.66

CC(=O)NCC(=O)Nc1cccc(C(C)=O)c1:

conformer	shape	energy above the lowest (kcal/mol)
1	C1-C2-N4-C5 176°; C2-N4-C5-C6 84°; N4-C5-C6-O7 113°; C5-C6-N8-C9 176°; C6-N8-C9-C10 -175°; hydrogen bond N8-H···O3 1.95 Å	0.00
2	C1-C2-N4-C5 -180°; C2-N4-C5-C6 -83°; N4-C5-C6-O7 -112°; C5-C6-N8-C9 -177°; C6-N8-C9-C10 -5°; hydrogen bond N8-H···O3 1.95 Å	0.43
3	C1-C2-N4-C5 176°; C2-N4-C5-C6 83°; N4-C5-C6-O7 114°; C5-C6-N8-C9 177°; C6-N8-C9-C10 -175°; hydrogen bond N8-H···O3 1.93 Å	1.39
4	C1-C2-N4-C5 179°; C2-N4-C5-C6 83°; N4-C5-C6-O7 111°; C5-C6-N8-C9 176°; C6-N8-C9-C10 -175°; hydrogen bond N8-H···O3 1.95 Å	1.40
5	C1-C2-N4-C5 -178°; C2-N4-C5-C6 -83°; N4-C5-C6-O7 -112°; C5-C6-N8-C9 -175°; C6-N8-C9-C10 174°; hydrogen bond N8-H···O3 1.95 Å	1.41

CC(=O)NCC(=O)Nc1cccc(C(C)C)c1:

conformer	shape	energy above the lowest (kcal/mol)
1	C1-C2-N4-C5 179°; C2-N4-C5-C6 83°; N4-C5-C6-O7 112°; C5-C6-N8-C9 177°; C6-N8-C9-C10 -175°; hydrogen bond N8-H···O3 1.96 Å	0.00
2	C1-C2-N4-C5 -177°; C2-N4-C5-C6 -83°; N4-C5-C6-O7 -112°; C5-C6-N8-C9 -175°; C6-N8-C9-C10 -6°; hydrogen bond N8-H···O3 1.96 Å	0.26
3	C1-C2-N4-C5 -178°; C2-N4-C5-C6 -84°; N4-C5-C6-O7 -112°; C5-C6-N8-C9 -176°; C6-N8-C9-C10 -4°; hydrogen bond N8-H···O3 1.97 Å	0.29
4	C1-C2-N4-C5 176°; C2-N4-C5-C6 84°; N4-C5-C6-O7 113°; C5-C6-N8-C9 176°; C6-N8-C9-C10 -176°; hydrogen bond N8-H···O3 1.96 Å	0.35

CC(=O)NCC(=O)Nc1cccc(C)c1:

conformer	shape	energy above the lowest (kcal/mol)
1	C1-C2-N4-C5 -179°; C2-N4-C5-C6 -83°; N4-C5-C6-O7 -112°; C5-C6-N8-C9 -177°; C6-N8-C9-C10 177°; hydrogen bond N8-H···O3 1.97 Å	0.00
2	C1-C2-N4-C5 -179°; C2-N4-C5-C6 -83°; N4-C5-C6-O7 -113°; C5-C6-N8-C9 -176°; C6-N8-C9-C10 176°; hydrogen bond N8-H···O3 1.95 Å	0.02
3	C1-C2-N4-C5 -180°; C2-N4-C5-C6 82°; N4-C5-C6-O7 112°; C5-C6-N8-C9 176°; C6-N8-C9-C10 -176°; hydrogen bond N8-H···O3 1.95 Å	0.06
4	C1-C2-N4-C5 180°; C2-N4-C5-C6 83°; N4-C5-C6-O7 112°; C5-C6-N8-C9 177°; C6-N8-C9-C10 3°; hydrogen bond N8-H···O3 1.96 Å	0.10
5	C1-C2-N4-C5 -179°; C2-N4-C5-C6 178°; N4-C5-C6-O7 0°; C5-C6-N8-C9 -180°; C6-N8-C9-C10 -179°	2.02